# Calculated reaction thermochemistry (isolated molecules, 298.15 K, machine-learned potential, ±3 kJ/mol)

| reaction | type | ΔH (kJ/mol) | ΔG (kJ/mol) |
| --- | --- | --- | --- |
| N#Cc1cscc1N + ClCl = N#Cc1csc(Cl)c1N + Cl | chlorination of the aromatic ring | -108 | -106 |